## Bond dissociation enthalpies, computed (gas phase, 298.15 K, ±2 kJ/mol)

### CC(C)C1=CC(=O)C=CC1=O

bond,radicals formed,bond dissociation enthalpy (kJ/mol)
C-C,[CH3] + C[CH]C1=CC(=O)C=CC1=O,302
C-H,C[C](C)C1=CC(=O)C=CC1=O + [H],349
C-H,[CH2]C(C)C1=CC(=O)C=CC1=O + [H],427
C-C,C[CH]C + O=C1[C]=CC(=O)C=C1,433
C-H,CC(C)C1=[C]C(=O)C=CC1=O + [H],470
C-H,CC(C)C1=CC(=O)C=[C]C1=O + [H],472
C-H,CC(C)C1=CC(=O)[C]=CC1=O + [H],473

### CC(=O)Oc1c[nH]c(C(=O)O)n1

bond,radicals formed,bond dissociation enthalpy (kJ/mol)
C-O,C[C]=O + [O]c1c[nH]c(C(=O)O)n1,306
C-C,[CH3] + O=[C]Oc1c[nH]c(C(=O)O)n1,402
C-H,[CH2]C(=O)Oc1c[nH]c(C(=O)O)n1 + [H],411
N-H,CC(=O)OC1=C[N]C(C(=O)O)=N1 + [H],413
C-O,CC([O])=O + O=C(O)c1n[c]c[nH]1,443
C-O,CC(=O)Oc1c[nH]c([C]=O)n1 + [OH],469
C-C,CC(=O)Oc1c[nH][c]n1 + O=[C]O,475
O-H,CC(=O)Oc1c[nH]c(C([O])=O)n1 + [H],475
C-H,CC(=O)Oc1[c][nH]c(C(=O)O)n1 + [H],511

### CC(=O)CC(=O)C=CCC1CC1

bond,radicals formed,bond dissociation enthalpy (kJ/mol)
C-C,[CH2]C(C)=O + O=[C]C=CCC1CC1,324
C-C,C[C]=O + [CH2]C(=O)C=CCC1CC1,324
C-H,CC(=O)CC(=O)C=C[CH]C1CC1 + [H],336
C-C,[CH2]C=CC(=O)CC(C)=O + [CH]1CC1,343
C-C,[CH3] + O=[C]CC(=O)C=CCC1CC1,360
C-H,CC(=O)[CH]C(=O)C=CCC1CC1 + [H],386
C-H,[CH2]C(=O)CC(=O)C=CCC1CC1 + [H],404
C-C,CC(=O)C[C]=O + [CH]=CCC1CC1,413
C-C,[CH]=CC(=O)CC(C)=O + [CH2]C1CC1,416
C-H,CC(=O)CC(=O)C=CC[C]1CC1 + [H],447
C-H,CC(=O)CC(=O)C=[C]CC1CC1 + [H],452
C-H,CC(=O)CC(=O)C=CCC1[CH]C1 + [H],456
C-H,CC(=O)CC(=O)[C]=CCC1CC1 + [H],469

### C=COC(C=Cc1ccc(OC)cc1)[N+](=O)[O-]

bond,radicals formed,bond dissociation enthalpy (kJ/mol)
C-N,C=CO[CH]C=Cc1ccc(OC)cc1 + O=[N+][O-],171
C-O,C=C[O] + COc1ccc(C=C[CH][N+](=O)[O-])cc1,187
C-O,C=COC(C=Cc1ccc([O])cc1)[N+](=O)[O-] + [CH3],265
C-H,C=CO[C](C=Cc1ccc(OC)cc1)[N+](=O)[O-] + [H],347
C-H,[CH2]Oc1ccc(C=CC(OC=C)[N+](=O)[O-])cc1 + [H],410
C-C,C=CO[CH][N+](=O)[O-] + [CH]=Cc1ccc(OC)cc1,414
C-O,[CH]=C + COc1ccc(C=CC([O])[N+](=O)[O-])cc1,422
C-O,C=COC(C=Cc1cc[c]cc1)[N+](=O)[O-] + C[O],430
C-H,C=COC(C=[C]c1ccc(OC)cc1)[N+](=O)[O-] + [H],436
C-H,C=[C]OC(C=Cc1ccc(OC)cc1)[N+](=O)[O-] + [H],465
C-H,C=COC(C=Cc1[c]cc(OC)cc1)[N+](=O)[O-] + [H],470
C-H,C=COC([C]=Cc1ccc(OC)cc1)[N+](=O)[O-] + [H],471
C-H,C=COC(C=Cc1c[c]c(OC)cc1)[N+](=O)[O-] + [H],472
C-H,[CH]=COC(C=Cc1ccc(OC)cc1)[N+](=O)[O-] + [H],473
C-C,[CH]=CC(OC=C)[N+](=O)[O-] + COc1cc[c]cc1,503

### CC(C)CN=CCO

bond,radicals formed,bond dissociation enthalpy (kJ/mol)
C-C,C[CH]C + [CH2]N=CCO,327
C-H,CC(C)CN=C[CH]O + [H],331
C-N,[CH2]C(C)C + [N]=CCO,333
C-O,[CH2]C=NCC(C)C + [OH],356
C-H,CC(C)[CH]N=CCO + [H],369
C-C,[CH]=NCC(C)C + [CH2]O,373
C-C,[CH3] + C[CH]CN=CCO,376
C-H,C[C](C)CN=CCO + [H],411
C-H,CC(C)CN=[C]CO + [H],414
C-H,[CH2]C(C)CN=CCO + [H],428
O-H,CC(C)CN=CC[O] + [H],456

### C[Si](C)(C)c1cscn1

bond,radicals formed,bond dissociation enthalpy (kJ/mol)
C-Si,[CH3] + C[Si](C)c1cscn1,386
C-H,[CH2][Si](C)(C)c1cscn1 + [H],424
C-Si,C[Si](C)C + [c]1cscn1,449
C-H,C[Si](C)(C)c1cs[c]n1 + [H],464
C-H,C[Si](C)(C)c1[c]scn1 + [H],493